# Enthalpies of isomers (calculated, isolated molecules, 298.15 K)

## C8H9ClO2 (±0.5 kcal/mol)

{"isomer": "O=CC[C@@H](Cl)Cc1ccco1", "delta_h_relative_to_the_lowest_isomer_listed_kcal_per_mol": 0.0}
{"isomer": "O=CC[C@@H](CCl)c1ccco1", "delta_h_relative_to_the_lowest_isomer_listed_kcal_per_mol": 1.1}
{"isomer": "C[C@@H](OO)c1ccc(Cl)cc1", "delta_h_relative_to_the_lowest_isomer_listed_kcal_per_mol": 39.5}
{"isomer": "OOCCc1ccc(Cl)cc1", "delta_h_relative_to_the_lowest_isomer_listed_kcal_per_mol": 42.8}

## C7H13NS (±0.4 kcal/mol)

{"isomer": "C=C(C)CC(=S)N(C)C", "delta_h_relative_to_the_lowest_isomer_listed_kcal_per_mol": 0.0}
{"isomer": "CSC(=N)CC1CCC1", "delta_h_relative_to_the_lowest_isomer_listed_kcal_per_mol": 3.9}
{"isomer": "CC(C)(C)/C=C/C=N/S", "delta_h_relative_to_the_lowest_isomer_listed_kcal_per_mol": 4.4}
{"isomer": "C=C[C@@H](N)S/C=C/CC", "delta_h_relative_to_the_lowest_isomer_listed_kcal_per_mol": 10.0}
{"isomer": "NCC(=S)CC1CCC1", "delta_h_relative_to_the_lowest_isomer_listed_kcal_per_mol": 11.8}
{"isomer": "NCCC(=S)C1CCC1", "delta_h_relative_to_the_lowest_isomer_listed_kcal_per_mol": 12.0}
{"isomer": "C=C(C)CN(C)/C=C/S", "delta_h_relative_to_the_lowest_isomer_listed_kcal_per_mol": 13.8}
{"isomer": "C=C(C)C(=S)CN(C)C", "delta_h_relative_to_the_lowest_isomer_listed_kcal_per_mol": 15.5}
{"isomer": "C=CCN(C)/C=C/SC", "delta_h_relative_to_the_lowest_isomer_listed_kcal_per_mol": 19.3}
{"isomer": "C=CCC(=S)CN(C)C", "delta_h_relative_to_the_lowest_isomer_listed_kcal_per_mol": 20.0}
{"isomer": "CN(/C=C/S)CC1CC1", "delta_h_relative_to_the_lowest_isomer_listed_kcal_per_mol": 23.4}
{"isomer": "C=CS[C@@H](C=C)N(C)C", "delta_h_relative_to_the_lowest_isomer_listed_kcal_per_mol": 24.3}

## C17H18BNO4 (±0.3 kcal/mol)

{"isomer": "O=C(c1cccnc1)[C@@]1([C@@H](O)c2ccccc2)CC[C@@H]1B(O)O", "delta_h_relative_to_the_lowest_isomer_listed_kcal_per_mol": 0.0}
{"isomer": "O=C(c1cccnc1)[C@@]1([C@H](O)c2ccccc2)CC[C@@H]1B(O)O", "delta_h_relative_to_the_lowest_isomer_listed_kcal_per_mol": 0.8}
{"isomer": "O=C(c1cccnc1)[C@@]1([C@H](O)c2ccccc2)CC[C@H]1B(O)O", "delta_h_relative_to_the_lowest_isomer_listed_kcal_per_mol": 2.4}
{"isomer": "O=C(c1cccnc1)[C@@]1([C@@H](O)c2ccccc2)CC[C@H]1B(O)O", "delta_h_relative_to_the_lowest_isomer_listed_kcal_per_mol": 4.4}

## C5H8F5N3O (±0.2 kcal/mol)

{"isomer": "NN[C@@]1(C(F)(F)F)NCO[C@H]1C(F)F", "delta_h_relative_to_the_lowest_isomer_listed_kcal_per_mol": 0.0}
{"isomer": "NN[C@@]1(C(F)(F)F)NCO[C@@H]1C(F)F", "delta_h_relative_to_the_lowest_isomer_listed_kcal_per_mol": 2.3}

## C6H11NO3 (±0.5 kcal/mol)

{"isomer": "C/N=C(\\CCC(=O)O)OC", "delta_h_relative_to_the_lowest_isomer_listed_kcal_per_mol": 0.0}
{"isomer": "COC(=O)C/N=C(\\C)OC", "delta_h_relative_to_the_lowest_isomer_listed_kcal_per_mol": 9.2}
{"isomer": "C/N=C(\\COC(C)=O)OC", "delta_h_relative_to_the_lowest_isomer_listed_kcal_per_mol": 11.2}
{"isomer": "CO/C(CO)=N/CC(C)=O", "delta_h_relative_to_the_lowest_isomer_listed_kcal_per_mol": 20.2}
{"isomer": "COC/N=C(\\CC=O)OC", "delta_h_relative_to_the_lowest_isomer_listed_kcal_per_mol": 33.6}

## C10H12O2S (±0.2 kcal/mol)

{"isomer": "C[S@@](=O)/C=C/OCc1ccccc1", "delta_h_relative_to_the_lowest_isomer_listed_kcal_per_mol": 0.0}
{"isomer": "C[S@@](=O)/C=C\\OCc1ccccc1", "delta_h_relative_to_the_lowest_isomer_listed_kcal_per_mol": 2.9}

## C17H17N (±0.8 kcal/mol)

{"isomer": "Cc1ccc(/C=C/C=N/c2ccc(C)cc2)cc1", "delta_h_relative_to_the_lowest_isomer_listed_kcal_per_mol": 0.0}
{"isomer": "C=C[C@@H](N/C=C/c1ccccc1)c1ccccc1", "delta_h_relative_to_the_lowest_isomer_listed_kcal_per_mol": 14.8}

## C6H3N5O3S (±0.2 kcal/mol)

{"isomer": "O=C(O/C=N/c1cnsn1)c1cnno1", "delta_h_relative_to_the_lowest_isomer_listed_kcal_per_mol": 0.0}
{"isomer": "O=C(O/C=N\\c1cnsn1)c1cnno1", "delta_h_relative_to_the_lowest_isomer_listed_kcal_per_mol": 1.2}